Geometry, calculated (gas phase, Å, at the energy minimum)

**O=C(Nc1onnc1Br)N(Cc1nn[nH]n1)c1nnn(C(F)F)n1, C7H5BrF2N12O2**

Rotational constants (GHz): 0.256, 0.121, 0.089

29
O=C(Nc1onnc1Br)N(Cc1nn[nH]n1)c1nnn(C(F)F)n1 C7H5BrF2N12O2
N -4.488 0.691 0.325
H -1.586 0.065 -2.271
H 2.040 0.295 0.403
N -3.819 0.808 -0.794
N -2.331 0.480 0.831
O 0.112 2.683 -0.399
H 0.384 -4.910 -0.499
C 3.697 1.952 1.660
N 4.158 3.159 2.087
C -2.514 0.680 -0.465
O 2.298 3.477 0.958
N 3.398 4.083 1.717
C 0.179 -0.857 -0.664
N 1.219 -2.639 -0.128
N 1.321 -1.339 -0.106
Br 4.524 0.329 1.992
N -0.647 -1.824 -1.042
C -0.394 -4.250 -0.872
F -0.625 -4.465 -2.168
H -1.356 1.775 -1.863
N 1.740 1.265 0.347
C 0.559 1.571 -0.291
N 0.056 -2.895 -0.686
H -3.831 0.379 2.228
N -0.115 0.471 -0.857
N -3.583 0.498 1.261
C -1.406 0.768 -1.462
C 2.544 2.183 0.965
F -1.536 -4.433 -0.208

**O=C(Nc1scnc1Br)c1nn[nH]n1, C5H3BrN6OS**

Rotational constants (GHz): 0.744, 0.286, 0.207

17
O=C(Nc1scnc1Br)c1nn[nH]n1 C5H3BrN6OS
C 1.257 -0.669 -1.518
N -2.405 1.311 2.793
C -0.897 0.403 1.281
N 0.745 0.121 -2.491
O 1.216 -1.367 0.756
H -1.933 0.317 4.579
N 2.247 -1.435 -1.951
H 2.961 -1.455 -3.867
C 0.756 -0.665 -0.120
N 2.300 -1.066 -3.215
N 1.424 -0.145 -3.573
C -1.926 1.270 1.523
N -0.267 0.212 0.064
C -1.737 0.468 3.529
Br -2.659 2.365 0.194
H -0.589 0.759 -0.723
S -0.493 -0.422 2.738

**O=C(Nc1snnc1C(F)(F)F)c1nccc2nccnc12, C11H5F3N6OS**

Rotational constants (GHz): 0.463, 0.179, 0.132

27
O=C(Nc1snnc1C(F)(F)F)c1nccc2nccnc12 C11H5F3N6OS
F 2.711 -1.134 -3.180
H -1.822 2.529 3.845
H -3.898 1.303 -2.253
C -3.170 1.195 -1.460
S 3.577 -1.536 1.352
C 2.396 -1.324 0.137
F 0.883 -1.762 -2.233
N 4.067 -2.569 -0.843
N -1.093 0.260 -0.747
H -1.828 -0.066 -2.627
F 2.323 -3.226 -2.893
C -2.674 2.258 1.904
H 0.553 -0.556 -0.471
C 2.202 -2.032 -2.330
H -3.560 2.852 2.071
C -1.314 0.873 0.450
C -1.999 0.419 -1.675
N 4.568 -2.428 0.332
C -2.480 1.642 0.655
C -0.383 0.762 1.531
C 0.923 -0.009 1.476
N -3.416 1.798 -0.327
C -1.718 2.078 2.868
O 1.668 -0.073 2.430
C 2.854 -1.972 -0.989
N -0.595 1.345 2.688
N 1.225 -0.623 0.291

**O=C(Nc1snnc1O[C@H]1CCC[C@H]2NCN[C@H]21)c1ncno1, C12H15N7O3S**

Rotational constants (GHz): 0.346, 0.136, 0.103

38
O=C(Nc1snnc1O[C@H]1CCC[C@H]2NCN[C@H]21)c1ncno1 C12H15N7O3S
N 2.471 -0.341 -2.127
C 0.855 -0.982 1.673
H 3.563 0.831 1.814
C 1.512 -0.319 0.484
N -5.357 0.444 -4.148
C -5.123 0.214 -2.887
C 2.612 1.360 1.924
S 1.357 0.097 -4.296
N -0.513 -0.539 1.924
H -1.492 -0.136 -2.009
H 0.811 1.678 0.778
C 1.149 -0.332 -1.857
C 1.509 -0.643 3.015
O 0.630 -0.566 -0.638
H 2.277 1.553 -0.210
H 0.921 1.402 3.232
C 1.853 0.841 3.138
H -1.598 -0.605 3.742
O -4.082 0.464 -4.716
H 2.427 0.997 4.054
H -1.141 -0.891 1.213
H -5.926 0.139 -2.176
H -1.090 -2.192 3.132
N 0.465 -1.056 3.971
C 0.346 -0.095 -2.949
H 0.390 -0.363 4.702
N -1.033 -0.027 -2.902
C -3.236 0.241 -3.720
N -3.797 0.077 -2.562
H 2.411 -1.241 3.159
C -1.776 0.204 -4.012
O -1.313 0.363 -5.122
C -0.799 -1.139 3.230
H 2.459 -0.824 0.283
N 2.737 -0.123 -3.380
H 0.903 -2.071 1.526
H 2.852 2.416 2.050
C 1.767 1.162 0.670

**O=C(Nc1snnc1O[C@H]1CCC[C@@H]2NCN[C@H]21)c1ncno1, C12H15N7O3S**

Rotational constants (GHz): 0.307, 0.190, 0.142

38
O=C(Nc1snnc1O[C@H]1CCC[C@@H]2NCN[C@H]21)c1ncno1 C12H15N7O3S
H 1.525 0.343 -2.778
H -0.726 0.095 1.724
N -0.437 0.846 -2.099
H 2.427 -1.067 0.739
H 3.652 0.532 -1.552
C 0.123 2.253 0.472
C -2.556 0.688 2.431
C -2.696 -0.694 2.971
O 1.079 1.305 0.399
C 2.887 -1.009 -0.250
H 0.110 -1.688 -3.181
H -2.073 -3.661 3.638
H 1.950 2.213 -1.230
H -1.990 -0.490 -1.594
N -3.642 -2.354 4.007
N -0.320 -1.536 -2.274
N 0.239 3.474 -0.087
N -1.836 -1.659 2.852
N -1.378 0.864 1.786
O -3.795 -1.016 3.639
C 0.929 0.400 -1.854
H -0.489 1.493 -2.872
C 0.705 -1.026 -1.367
C -1.228 -0.390 -2.366
C 3.070 0.464 -0.630
H 2.500 -1.826 -2.224
C -2.478 -2.672 3.517
O -3.406 1.544 2.557
C 2.009 -1.774 -1.247
H 3.866 -1.481 -0.169
N -0.787 4.236 0.135
C 1.759 1.203 -0.869
H 0.243 -0.971 -0.376
C -1.041 2.056 1.175
H 3.634 0.987 0.143
H -1.720 -0.362 -3.337
S -1.951 3.480 1.073
H 1.841 -2.796 -0.906